# Calculated binding of pairs of molecules (gas phase, best geometry found, against the relaxed molecules far apart, ±0.1 kcal/mol)

pair,energy gained on contact (kcal/mol),closest contact
C#C/C=N/C with ClC(Cl)Cl,6.4,N···H 2.22 Å
F[C@@H]1N[C@@H]1[SiH3] with S,3.7,N···H 2.29 Å
O=C(Br)CS with Br,3.4,S···H 2.44 Å
NC=O with CSSC,7.1,O···H 2.42 Å
c1cc[nH+]cc1 with c1ccc2ccccc2c1,18.5,H···C 2.27 Å
C#CCCSC with FC(F)F,3.6,H···F 2.70 Å
ClC(Cl)Cl with OO,4.6,H···O 2.30 Å
CO with C#N,5.8,O···H 2.00 Å